Bond strengths, computed (gas phase, 298.15 K, ±2 kJ/mol)

OCCc1nnns1:

{"bond": "C-C", "radicals_formed": "[CH2]O + [CH2]c1nnns1", "bond_dissociation_enthalpy_kj_per_mol": 330.8}
{"bond": "C-H", "radicals_formed": "OC[CH]c1nnns1 + [H]", "bond_dissociation_enthalpy_kj_per_mol": 381.2}
{"bond": "C-H", "radicals_formed": "O[CH]Cc1nnns1 + [H]", "bond_dissociation_enthalpy_kj_per_mol": 397.2}
{"bond": "C-O", "radicals_formed": "[OH] + [CH2]Cc1nnns1", "bond_dissociation_enthalpy_kj_per_mol": 403.7}
{"bond": "O-H", "radicals_formed": "[O]CCc1nnns1 + [H]", "bond_dissociation_enthalpy_kj_per_mol": 447.0}
{"bond": "C-C", "radicals_formed": "[CH2]CO + [c]1nnns1", "bond_dissociation_enthalpy_kj_per_mol": 464.0}

C#Cc1cc(OC(C)=O)cc(SC)c1:

{"bond": "C-S", "radicals_formed": "C#Cc1cc([S])cc(OC(C)=O)c1 + [CH3]", "bond_dissociation_enthalpy_kj_per_mol": 285.7}
{"bond": "C-O", "radicals_formed": "C#Cc1cc([O])cc(SC)c1 + C[C]=O", "bond_dissociation_enthalpy_kj_per_mol": 317.7}
{"bond": "C-S", "radicals_formed": "C#Cc1c[c]cc(OC(C)=O)c1 + C[S]", "bond_dissociation_enthalpy_kj_per_mol": 362.6}
{"bond": "C-H", "radicals_formed": "C#Cc1cc(OC(C)=O)cc(S[CH2])c1 + [H]", "bond_dissociation_enthalpy_kj_per_mol": 394.7}
{"bond": "C-C", "radicals_formed": "C#Cc1cc(O[C]=O)cc(SC)c1 + [CH3]", "bond_dissociation_enthalpy_kj_per_mol": 398.4}
{"bond": "C-H", "radicals_formed": "C#Cc1cc(OC([CH2])=O)cc(SC)c1 + [H]", "bond_dissociation_enthalpy_kj_per_mol": 414.8}
{"bond": "C-O", "radicals_formed": "C#Cc1c[c]cc(SC)c1 + CC([O])=O", "bond_dissociation_enthalpy_kj_per_mol": 416.8}
{"bond": "C-H", "radicals_formed": "C#Cc1[c]c(SC)cc(OC(C)=O)c1 + [H]", "bond_dissociation_enthalpy_kj_per_mol": 477.0}
{"bond": "C-H", "radicals_formed": "C#Cc1cc(OC(C)=O)[c]c(SC)c1 + [H]", "bond_dissociation_enthalpy_kj_per_mol": 479.9}
{"bond": "C-H", "radicals_formed": "C#Cc1[c]c(OC(C)=O)cc(SC)c1 + [H]", "bond_dissociation_enthalpy_kj_per_mol": 483.3}
{"bond": "C-H", "radicals_formed": "[C]#Cc1cc(OC(C)=O)cc(SC)c1 + [H]", "bond_dissociation_enthalpy_kj_per_mol": 548.2}
{"bond": "C-C", "radicals_formed": "[C]#C + CSc1c[c]cc(OC(C)=O)c1", "bond_dissociation_enthalpy_kj_per_mol": 583.2}

COC(CO)OP(=O)(O)O:

{"bond": "C-O", "radicals_formed": "[CH3] + [O]C(CO)OP(=O)(O)O", "bond_dissociation_enthalpy_kj_per_mol": 351.4}
{"bond": "C-C", "radicals_formed": "CO[CH]OP(=O)(O)O + [CH2]O", "bond_dissociation_enthalpy_kj_per_mol": 384.2}
{"bond": "C-O", "radicals_formed": "C[O] + O=P(O)(O)O[CH]CO", "bond_dissociation_enthalpy_kj_per_mol": 386.3}
{"bond": "C-H", "radicals_formed": "COC([CH]O)OP(=O)(O)O + [H]", "bond_dissociation_enthalpy_kj_per_mol": 394.7}
{"bond": "C-H", "radicals_formed": "CO[C](CO)OP(=O)(O)O + [H]", "bond_dissociation_enthalpy_kj_per_mol": 407.3}
{"bond": "C-H", "radicals_formed": "[CH2]OC(CO)OP(=O)(O)O + [H]", "bond_dissociation_enthalpy_kj_per_mol": 413.7}
{"bond": "C-O", "radicals_formed": "CO[CH]CO + [O]P(=O)(O)O", "bond_dissociation_enthalpy_kj_per_mol": 415.0}
{"bond": "C-O", "radicals_formed": "[CH2]C(OC)OP(=O)(O)O + [OH]", "bond_dissociation_enthalpy_kj_per_mol": 416.0}
{"bond": "O-H", "radicals_formed": "COC(C[O])OP(=O)(O)O + [H]", "bond_dissociation_enthalpy_kj_per_mol": 450.7}
{"bond": "O-P", "radicals_formed": "COC([O])CO + O=[P](O)O", "bond_dissociation_enthalpy_kj_per_mol": 477.7}
{"bond": "O-H", "radicals_formed": "COC(CO)OP([O])(=O)O + [H]", "bond_dissociation_enthalpy_kj_per_mol": 488.0}
{"bond": "O-P", "radicals_formed": "COC(CO)O[P](=O)O + [OH]", "bond_dissociation_enthalpy_kj_per_mol": 523.4}

CN(C=O)C[N+](=O)[O-]:

{"bond": "C-N", "radicals_formed": "[CH2]N(C)C=O + O=[N+][O-]", "bond_dissociation_enthalpy_kj_per_mol": 226.8}
{"bond": "C-H", "radicals_formed": "CN([CH][N+](=O)[O-])C=O + [H]", "bond_dissociation_enthalpy_kj_per_mol": 390.3}
{"bond": "C-N", "radicals_formed": "C[N]C=O + [CH2][N+](=O)[O-]", "bond_dissociation_enthalpy_kj_per_mol": 392.3}
{"bond": "C-H", "radicals_formed": "CN([C]=O)C[N+](=O)[O-] + [H]", "bond_dissociation_enthalpy_kj_per_mol": 398.9}
{"bond": "C-H", "radicals_formed": "[CH2]N(C=O)C[N+](=O)[O-] + [H]", "bond_dissociation_enthalpy_kj_per_mol": 402.5}
{"bond": "C-N", "radicals_formed": "C[N]C[N+](=O)[O-] + [CH]=O", "bond_dissociation_enthalpy_kj_per_mol": 402.6}
{"bond": "C-N", "radicals_formed": "[CH3] + O=C[N]C[N+](=O)[O-]", "bond_dissociation_enthalpy_kj_per_mol": 404.2}

CSc1cccc(C=CCS(C)(=O)=O)c1:

{"bond": "C-S", "radicals_formed": "[CH2]C=Cc1cccc(SC)c1 + C[S](=O)=O", "bond_dissociation_enthalpy_kj_per_mol": 226.9}
{"bond": "C-S", "radicals_formed": "[CH3] + CS(=O)(=O)CC=Cc1cccc([S])c1", "bond_dissociation_enthalpy_kj_per_mol": 284.5}
{"bond": "C-S", "radicals_formed": "CSc1cccc(C=CC[S](=O)=O)c1 + [CH3]", "bond_dissociation_enthalpy_kj_per_mol": 302.2}
{"bond": "C-H", "radicals_formed": "CSc1cccc(C=C[CH]S(C)(=O)=O)c1 + [H]", "bond_dissociation_enthalpy_kj_per_mol": 346.6}
{"bond": "C-S", "radicals_formed": "C[S] + CS(=O)(=O)CC=Cc1c[c]ccc1", "bond_dissociation_enthalpy_kj_per_mol": 363.1}
{"bond": "C-H", "radicals_formed": "[CH2]Sc1cccc(C=CCS(C)(=O)=O)c1 + [H]", "bond_dissociation_enthalpy_kj_per_mol": 394.6}
{"bond": "C-H", "radicals_formed": "CSc1cccc([C]=CCS(C)(=O)=O)c1 + [H]", "bond_dissociation_enthalpy_kj_per_mol": 436.4}
{"bond": "C-H", "radicals_formed": "[CH2]S(=O)(=O)CC=Cc1cccc(SC)c1 + [H]", "bond_dissociation_enthalpy_kj_per_mol": 437.2}
{"bond": "C-C", "radicals_formed": "[CH]=Cc1cccc(SC)c1 + [CH2]S(C)(=O)=O", "bond_dissociation_enthalpy_kj_per_mol": 440.3}
{"bond": "C-H", "radicals_formed": "CSc1cccc(C=[C]CS(C)(=O)=O)c1 + [H]", "bond_dissociation_enthalpy_kj_per_mol": 457.9}
{"bond": "C-H", "radicals_formed": "CSc1[c]c(C=CCS(C)(=O)=O)ccc1 + [H]", "bond_dissociation_enthalpy_kj_per_mol": 467.5}
{"bond": "C-H", "radicals_formed": "CSc1c[c]cc(C=CCS(C)(=O)=O)c1 + [H]", "bond_dissociation_enthalpy_kj_per_mol": 471.9}
{"bond": "C-H", "radicals_formed": "CSc1[c]ccc(C=CCS(C)(=O)=O)c1 + [H]", "bond_dissociation_enthalpy_kj_per_mol": 472.0}
{"bond": "C-H", "radicals_formed": "CSc1cc[c]c(C=CCS(C)(=O)=O)c1 + [H]", "bond_dissociation_enthalpy_kj_per_mol": 474.1}
{"bond": "C-C", "radicals_formed": "CSc1c[c]ccc1 + [CH]=CCS(C)(=O)=O", "bond_dissociation_enthalpy_kj_per_mol": 492.0}

COCC(CC=O)S(C)=O:

{"bond": "C-S", "radicals_formed": "COC[CH]CC=O + C[S]=O", "bond_dissociation_enthalpy_kj_per_mol": 225.4}
{"bond": "C-S", "radicals_formed": "COCC(CC=O)[S]=O + [CH3]", "bond_dissociation_enthalpy_kj_per_mol": 227.8}
{"bond": "C-C", "radicals_formed": "[CH2]C(COC)S(C)=O + [CH]=O", "bond_dissociation_enthalpy_kj_per_mol": 346.7}
{"bond": "C-C", "radicals_formed": "COC[CH]S(C)=O + [CH2]C=O", "bond_dissociation_enthalpy_kj_per_mol": 348.5}
{"bond": "C-O", "radicals_formed": "[CH3] + CS(=O)C(C[O])CC=O", "bond_dissociation_enthalpy_kj_per_mol": 351.3}
{"bond": "C-O", "radicals_formed": "C[O] + [CH2]C(CC=O)S(C)=O", "bond_dissociation_enthalpy_kj_per_mol": 352.8}
{"bond": "C-C", "radicals_formed": "[CH2]OC + CS(=O)[CH]CC=O", "bond_dissociation_enthalpy_kj_per_mol": 355.0}
{"bond": "C-H", "radicals_formed": "COCC(C[C]=O)S(C)=O + [H]", "bond_dissociation_enthalpy_kj_per_mol": 375.8}
{"bond": "C-H", "radicals_formed": "COCC([CH]C=O)S(C)=O + [H]", "bond_dissociation_enthalpy_kj_per_mol": 377.6}
{"bond": "C-H", "radicals_formed": "CO[CH]C(CC=O)S(C)=O + [H]", "bond_dissociation_enthalpy_kj_per_mol": 389.7}
{"bond": "C-H", "radicals_formed": "COC[C](CC=O)S(C)=O + [H]", "bond_dissociation_enthalpy_kj_per_mol": 403.7}
{"bond": "C-H", "radicals_formed": "[CH2]OCC(CC=O)S(C)=O + [H]", "bond_dissociation_enthalpy_kj_per_mol": 405.4}
{"bond": "C-H", "radicals_formed": "[CH2]S(=O)C(CC=O)COC + [H]", "bond_dissociation_enthalpy_kj_per_mol": 425.3}

CCc1cnc(F)nc1:

{"bond": "C-C", "radicals_formed": "[CH3] + [CH2]c1cnc(F)nc1", "bond_dissociation_enthalpy_kj_per_mol": 330.6}
{"bond": "C-H", "radicals_formed": "C[CH]c1cnc(F)nc1 + [H]", "bond_dissociation_enthalpy_kj_per_mol": 370.7}
{"bond": "C-H", "radicals_formed": "[CH2]Cc1cnc(F)nc1 + [H]", "bond_dissociation_enthalpy_kj_per_mol": 426.4}
{"bond": "C-C", "radicals_formed": "[CH2]C + Fc1nc[c]cn1", "bond_dissociation_enthalpy_kj_per_mol": 443.0}
{"bond": "C-H", "radicals_formed": "CCc1[c]nc(F)nc1 + [H]", "bond_dissociation_enthalpy_kj_per_mol": 449.6}
{"bond": "C-F", "radicals_formed": "CCc1cn[c]nc1 + [F]", "bond_dissociation_enthalpy_kj_per_mol": 541.7}

O=C(CS)OCO:

{"bond": "C-S", "radicals_formed": "[CH2]C(=O)OCO + [SH]", "bond_dissociation_enthalpy_kj_per_mol": 287.4}
{"bond": "C-H", "radicals_formed": "O=C([CH]S)OCO + [H]", "bond_dissociation_enthalpy_kj_per_mol": 349.5}
{"bond": "C-C", "radicals_formed": "O=[C]OCO + [CH2]S", "bond_dissociation_enthalpy_kj_per_mol": 360.0}
{"bond": "S-H", "radicals_formed": "O=C(C[S])OCO + [H]", "bond_dissociation_enthalpy_kj_per_mol": 366.4}
{"bond": "C-O", "radicals_formed": "[O]C(=O)CS + [CH2]O", "bond_dissociation_enthalpy_kj_per_mol": 388.6}
{"bond": "C-O", "radicals_formed": "O=[C]CS + [O]CO", "bond_dissociation_enthalpy_kj_per_mol": 409.7}
{"bond": "C-H", "radicals_formed": "O=C(CS)O[CH]O + [H]", "bond_dissociation_enthalpy_kj_per_mol": 411.0}
{"bond": "C-O", "radicals_formed": "[CH2]OC(=O)CS + [OH]", "bond_dissociation_enthalpy_kj_per_mol": 420.8}
{"bond": "O-H", "radicals_formed": "[O]COC(=O)CS + [H]", "bond_dissociation_enthalpy_kj_per_mol": 449.0}